# Geometry and vibrations (computed, gas phase, Å, at the energy minimum)

## CC(=O)Nc1cncnc1NC(=O)Nc1cc(C)no1, C11H12N6O3

32
CC(=O)Nc1cncnc1NC(=O)Nc1cc(C)no1 C11H12N6O3
O 3.3824 0.3917 -1.0713
N 3.1069 1.7519 0.7184
C -2.5917 -1.1420 -0.3839
N 1.9370 0.1496 3.7885
O -0.5420 -0.1107 -1.9811
H -6.4184 -2.5338 -1.6298
C 4.5272 2.4932 -1.1036
H 0.2110 -0.9442 4.0141
H -1.1149 -0.8164 1.0391
H -5.2690 -2.8199 -2.9466
H 3.5613 1.3029 3.2407
N -4.5945 -2.0237 0.0126
H 5.2836 2.0035 -1.7079
H -5.9355 -1.2088 -2.7013
H -2.8102 -0.9199 -2.5432
N 0.4303 -0.4230 2.0427
C 3.6434 1.4349 -0.5004
C -3.2045 -1.2152 -1.5915
N 0.7608 0.2492 -0.1732
H 3.4444 2.5906 1.1580
C -5.5917 -2.1065 -2.1902
H 3.9214 3.1201 -1.7566
C 0.8428 -0.4204 3.3102
C -0.4198 -0.2026 -0.7801
C 2.6675 0.8059 2.8804
C 2.3361 0.9011 1.5429
N -1.3690 -0.6984 0.0618
C 1.1642 0.2227 1.1347
H 1.4886 0.4350 -0.8531
O -3.3794 -1.6093 0.5924
H 5.0012 3.1249 -0.3556
C -4.4695 -1.7824 -1.2670

Harmonic vibrations (cm^-1): 25, 36, 45, 57, 64, 83, 94, 100, 133, 133, 170, 187, 212, 232, 303, 306, 326, 373, 379, 417, 448, 457, 490, 551, 582, 597, 623, 640, 650, 660, 693, 710, 714, 725, 764, 788, 803, 839, 865, 917, 940, 948, 978, 984, 1003, 1022, 1028, 1041, 1060, 1064, 1068, 1158, 1179, 1196, 1243, 1262, 1292, 1311, 1335, 1362, 1408, 1408, 1434, 1466, 1473, 1477, 1492, 1495, 1498, 1532, 1549, 1552, 1602, 1628, 1641, 1667, 1756, 1788, 3054, 3058, 3123, 3135, 3151, 3160, 3170, 3200, 3311, 3425, 3507, 3628
Zero-point energy: 6.600 eV
Entropy at 298.15 K (vibrations below 60 cm^-1 counted as 60): 588.1 J/(mol K)
Rotational constants (GHz): 0.691, 0.165, 0.136

## CC(=O)Nc1cnnc(F)c1F, C6H5F2N3O

17
CC(=O)Nc1cnnc(F)c1F C6H5F2N3O
C -0.4688 1.2505 -1.2318
N 0.3916 -0.3058 0.5217
C -0.4686 0.0398 -0.5088
N -2.2495 0.6115 -2.5583
H 0.2471 2.0214 -1.0066
N -1.3253 1.5104 -2.2086
C -2.2909 -0.5258 -1.9199
C 1.4078 0.4686 1.0529
C 2.1199 -0.1731 2.2145
H 1.6238 0.1286 3.1364
H 0.2430 -1.2147 0.9256
H 3.1404 0.1940 2.2378
F -3.2158 -1.3961 -2.2881
O 1.6775 1.5712 0.6364
C -1.4295 -0.8705 -0.8894
H 2.1187 -1.2596 2.1594
F -1.5211 -2.0504 -0.2733

Harmonic vibrations (cm^-1): 35, 48, 72, 151, 155, 256, 259, 293, 326, 338, 512, 526, 546, 584, 586, 613, 629, 646, 766, 776, 858, 936, 950, 1013, 1059, 1101, 1116, 1232, 1247, 1271, 1357, 1407, 1424, 1476, 1497, 1509, 1538, 1626, 1662, 1787, 3058, 3134, 3172, 3266, 3631
Zero-point energy: 3.127 eV
Entropy at 298.15 K (vibrations below 60 cm^-1 counted as 60): 431.1 J/(mol K)
Rotational constants (GHz): 1.993, 0.592, 0.457